## Conformers of N#CC/C=C(/c1ccc(Cl)cc1)C1CC1 (calculated, isolated molecules, atoms numbered as in the SMILES, hydrogens last, ±0.1 kcal/mol)

conformer: shape | ΔE (kcal/mol)
1: C2-C3-C4-C5 -115°; C4-C5-C6-C7 -35°; C4-C5-C13-C14 132° | 0.00
2: C2-C3-C4-C5 -110°; C4-C5-C6-C7 36°; C4-C5-C13-C14 -68° | 0.53
3: C2-C3-C4-C5 -89°; C4-C5-C6-C7 38°; C4-C5-C13-C14 -75° | 0.55
4: C2-C3-C4-C5 -101°; C4-C5-C6-C7 -46°; C4-C5-C13-C14 30° | 3.70